**Enthalpies of homolysis of C=CC(O)C(=O)OCN(C)C, calculated (isolated molecules, 298.15 K, some bonds left out, ±0.02 eV)**

bond	radicals formed	enthalpy of homolysis (eV)
C-C	[CH]=C + CN(C)COC(=O)[CH]O	3.738
C-O	C=C[CH]C(=O)OCN(C)C + [OH]	3.440
C-C	C=C[CH]O + CN(C)CO[C]=O	3.154
C-O	C=CC(O)C([O])=O + [CH2]N(C)C	3.860
C-N	[CH2]OC(=O)C(O)C=C + C[N]C	3.670
C-N	C=CC(O)C(=O)OC[N]C + [CH3]	3.578
C-H	[CH]=CC(O)C(=O)OCN(C)C + [H]	4.856
C-H	C=[C]C(O)C(=O)OCN(C)C + [H]	4.786
C-H	C=C[C](O)C(=O)OCN(C)C + [H]	3.157
O-H	C=CC([O])C(=O)OCN(C)C + [H]	4.832
C-H	C=CC(O)C(=O)O[CH]N(C)C + [H]	4.184
C-H	[CH2]N(C)COC(=O)C(O)C=C + [H]	4.049